**Conformers of c1cc2c([nH]1)OCCCC2, computed (isolated molecules, atoms numbered as in the SMILES, hydrogens last, from a machine-learned potential, ±0.004 eV)**

{"conformer": "1", "shape": "differs in other angles", "energy_above_the_lowest_ev": 0.000}
{"conformer": "2", "shape": "differs in other angles", "energy_above_the_lowest_ev": 0.073}